Conformers (calculated, isolated molecules, atoms numbered as in the SMILES, hydrogens last, ±0.1 kcal/mol):

COc1ccc(CC(=O)Cc2ccncc2)cc1:

conformer,shape,energy above the lowest (kcal/mol)
1,C1-O2-C3-C4 4°; C5-C6-C7-C8 -65°; C6-C7-C8-O9 125°; C7-C8-C10-C11 91°; C8-C10-C11-C12 54°,0.00
2,C1-O2-C3-C4 -178°; C5-C6-C7-C8 109°; C6-C7-C8-O9 125°; C7-C8-C10-C11 92°; C8-C10-C11-C12 56°,0.05
3,C1-O2-C3-C4 2°; C5-C6-C7-C8 109°; C6-C7-C8-O9 126°; C7-C8-C10-C11 100°; C8-C10-C11-C12 65°,1.02
4,C1-O2-C3-C4 178°; C5-C6-C7-C8 58°; C6-C7-C8-O9 -127°; C7-C8-C10-C11 57°; C8-C10-C11-C12 61°,1.52
5,C1-O2-C3-C4 179°; C5-C6-C7-C8 117°; C6-C7-C8-O9 124°; C7-C8-C10-C11 -59°; C8-C10-C11-C12 119°,1.54

C/C([SiH3])=C/CO:

conformer,shape,energy above the lowest (kcal/mol)
1,C2-C4-C5-O6 121°; C4-C5-O6-H16 -57°,0.00
2,C2-C4-C5-O6 123°; C4-C5-O6-H16 -56°,0.02
3,C2-C4-C5-O6 127°; C4-C5-O6-H16 169°,1.11

C/C([SiH3])=C\CO:

conformer,shape,energy above the lowest (kcal/mol)
1,C2-C4-C5-O6 125°; C4-C5-O6-H16 -56°,0.00
2,C2-C4-C5-O6 -156°; C4-C5-O6-H16 -177°,0.80

C=C/C=C(/C(C)=O)C(=O)C(=O)OC:

conformer,shape,energy above the lowest (kcal/mol)
1,C1-C2-C3-C4 -179°; C3-C4-C5-C6 -12°; C3-C4-C8-O9 -36°; C4-C8-C10-O11 -42°; C8-C10-O12-C13 179°,0.00
2,C1-C2-C3-C4 179°; C3-C4-C5-C6 -164°; C3-C4-C8-O9 39°; C4-C8-C10-O11 25°; C8-C10-O12-C13 -177°,2.63
3,C1-C2-C3-C4 178°; C3-C4-C5-C6 172°; C3-C4-C8-O9 138°; C4-C8-C10-O11 132°; C8-C10-O12-C13 -178°,3.15

C=C/C=C(\C(C)=O)C(=O)C(=O)OC:

conformer,shape,energy above the lowest (kcal/mol)
1,C1-C2-C3-C4 -179°; C3-C4-C5-C6 138°; C3-C4-C8-O9 173°; C4-C8-C10-O11 -59°; C8-C10-O12-C13 175°,0.00
2,C1-C2-C3-C4 -178°; C3-C4-C5-C6 65°; C3-C4-C8-O9 8°; C4-C8-C10-O11 39°; C8-C10-O12-C13 -178°,0.14
3,C1-C2-C3-C4 -180°; C3-C4-C5-C6 138°; C3-C4-C8-O9 174°; C4-C8-C10-O11 65°; C8-C10-O12-C13 -176°,0.33
4,C1-C2-C3-C4 179°; C3-C4-C5-C6 -48°; C3-C4-C8-O9 -12°; C4-C8-C10-O11 -43°; C8-C10-O12-C13 179°,0.40
5,C1-C2-C3-C4 180°; C3-C4-C5-C6 135°; C3-C4-C8-O9 -17°; C4-C8-C10-O11 -21°; C8-C10-O12-C13 177°,1.18

COc1ccc(-c2cc([N+](=O)[O-])[nH]n2)cc1:

conformer,shape,energy above the lowest (kcal/mol)
1,C1-O2-C3-C4 1°; C5-C6-C7-C8 0°; C8-C9-N10-O11 0°,0.00
2,C1-O2-C3-C4 -179°; C5-C6-C7-C8 0°; C8-C9-N10-O11 -180°,0.01